# Conformers, calculated (isolated molecules, atoms numbered as in the SMILES, hydrogens last, machine-learned potential, ±0.004 eV)

## Cc1cccc(/C=C/Cc2ccccc2)c1

| conformer | shape | ΔE (eV) |
| --- | --- | --- |
| 1 | C5-C6-C7-C8 -177°; C7-C8-C9-C10 120°; C8-C9-C10-C11 -55° | 0.000 |
| 2 | C5-C6-C7-C8 -12°; C7-C8-C9-C10 -120°; C8-C9-C10-C11 51° | 0.003 |
| 3 | C5-C6-C7-C8 20°; C7-C8-C9-C10 4°; C8-C9-C10-C11 89° | 0.004 |
| 4 | C5-C6-C7-C8 165°; C7-C8-C9-C10 117°; C8-C9-C10-C11 -47° | 0.005 |
| 5 | C5-C6-C7-C8 167°; C7-C8-C9-C10 0°; C8-C9-C10-C11 -94° | 0.005 |

## CO[N@@]1C[C@@H]1C(F)F

| conformer | shape | ΔE (eV) |
| --- | --- | --- |
| 1 | C1-O2-N3-C4 -165°; C4-C5-C6-F7 87° | 0.000 |
| 2 | C1-O2-N3-C4 103°; C4-C5-C6-F7 -18° | 0.025 |
| 3 | C1-O2-N3-C4 -166°; C4-C5-C6-F7 -143° | 0.054 |

## CO[N@@]1C[C@H]1C(F)F

| conformer | shape | ΔE (eV) |
| --- | --- | --- |
| 1 | C1-O2-N3-C4 -175°; C4-C5-C6-F7 -94° | 0.000 |
| 2 | C1-O2-N3-C4 103°; C4-C5-C6-F7 -7° | 0.085 |
| 3 | C1-O2-N3-C4 -177°; C4-C5-C6-F7 132° | 0.133 |

## C#C[C@@H]1CC(=O)N(OC(C)=O)C1

| conformer | shape | ΔE (eV) |
| --- | --- | --- |
| 1 | C5-N7-O8-C9 -63°; N7-O8-C9-C10 172° | 0.000 |
| 2 | C5-N7-O8-C9 108°; N7-O8-C9-C10 -175° | 0.066 |
| 3 | C5-N7-O8-C9 -106°; N7-O8-C9-C10 175° | 0.124 |
| 4 | C5-N7-O8-C9 93°; N7-O8-C9-C10 -1° | 0.168 |
| 5 | C5-N7-O8-C9 -92°; N7-O8-C9-C10 0° | 0.177 |

## CO[C@@H]1O[C@@H]1C

| conformer | shape | ΔE (eV) |
| --- | --- | --- |
| 1 | C1-O2-C3-O4 -78° | 0.000 |
| 2 | C1-O2-C3-O4 168° | 0.097 |

## CCn1ncnc1OCc1nsc(NN)c1NN

| conformer | shape | ΔE (eV) |
| --- | --- | --- |
| 1 | C1-C2-N3-N4 79°; N6-C7-O8-C9 1°; C7-O8-C9-C10 101°; O8-C9-C10-N11 97°; S12-C13-N14-N15 18°; hydrogen bond N17-H···N6 2.07 Å | 0.000 |
| 2 | C1-C2-N3-N4 82°; N6-C7-O8-C9 10°; C7-O8-C9-C10 79°; O8-C9-C10-N11 75°; S12-C13-N14-N15 -24°; hydrogen bond N17-H···N6 2.11 Å | 0.011 |
| 3 | C1-C2-N3-N4 -77°; N6-C7-O8-C9 7°; C7-O8-C9-C10 76°; O8-C9-C10-N11 73°; S12-C13-N14-N15 28°; hydrogen bond N17-H···N6 2.13 Å | 0.064 |
| 4 | C1-C2-N3-N4 76°; N6-C7-O8-C9 -5°; C7-O8-C9-C10 171°; O8-C9-C10-N11 123°; S12-C13-N14-N15 18° | 0.098 |
| 5 | C1-C2-N3-N4 86°; N6-C7-O8-C9 11°; C7-O8-C9-C10 110°; O8-C9-C10-N11 120°; S12-C13-N14-N15 15°; hydrogen bond N18-H···N6 2.19 Å | 0.137 |